Electron affinities of radicals (calculated, isolated molecules, 298.15 K, ±0.4 kcal/mol):

radical: anion, electron affinity (kcal/mol)
- N#C[CH]PCN: N#C[CH-]PCN, 51.2
- N#CCPC[NH]: N#CCPC[NH-], 37.9